**Computed tautomers (gas phase, 298.15 K, ±0.02 eV)**

| tautomer A | tautomer B | ΔH (A to B) (eV) | ΔG (A to B) (eV) |
| --- | --- | --- | --- |
| CC(O)=NCC(=O)OCS(C)(=O)=O | CC(=O)NCC(=O)OCS(C)(=O)=O | -0.679 | -0.674 |
| CC(O)=NC=C(O)OCS(C)(=O)=O | CC(=O)NCC(=O)OCS(C)(=O)=O | -1.488 | -1.457 |
| C=C(O)NCC(=O)OCS(C)(=O)=O | CC(=O)NCC(=O)OCS(C)(=O)=O | -1.143 | -1.158 |
| CC(=O)NC=C(O)OCS(C)(=O)=O | CC(=O)NCC(=O)OCS(C)(=O)=O | -1.085 | -1.078 |